# Calculated conformers of O=CN(C[SiH3])CC(F)F (isolated molecules, atoms numbered as in the SMILES, hydrogens last, ±0.4 kJ/mol)

conformer	shape	ΔE (kJ/mol)
1	O1-C2-N3-C4 -177°; C2-N3-C4-Si5 -108°; C2-N3-C6-C7 -81°; N3-C6-C7-F8 -62°	0.0
2	O1-C2-N3-C4 -176°; C2-N3-C4-Si5 -125°; C2-N3-C6-C7 76°; N3-C6-C7-F8 179°	1.4
3	O1-C2-N3-C4 0°; C2-N3-C4-Si5 -91°; C2-N3-C6-C7 -99°; N3-C6-C7-F8 -175°	4.2
4	O1-C2-N3-C4 4°; C2-N3-C4-Si5 -79°; C2-N3-C6-C7 119°; N3-C6-C7-F8 -171°	4.9
5	O1-C2-N3-C4 -2°; C2-N3-C4-Si5 75°; C2-N3-C6-C7 -113°; N3-C6-C7-F8 53°	8.5